# Computed geometry (gas phase, Å, at the energy minimum)

22
C8H12O2
H -4.0004 1.3913 2.1665
H 3.2896 -1.1631 -2.1459
H 2.3278 -1.9333 0.7006
H 2.8440 -2.8376 -1.5900
H 1.6657 0.6662 -1.9350
C 2.3744 -1.2349 -0.1207
H 2.7617 -0.2589 0.1335
C -0.2325 0.7156 -1.0105
H 0.4270 -0.2018 -2.7954
C -3.0813 1.3630 2.7459
H -2.7530 2.3813 2.9372
O -2.0711 0.6374 2.0409
C 2.6874 -1.7750 -1.4902
H 0.5494 -2.0565 -1.0450
C 0.8166 -0.0106 -1.7909
O -2.2470 2.1684 0.4060
C -1.7408 1.1653 0.8471
C 1.3034 -1.2905 -1.1719
H -0.3425 -0.5199 0.7112
H -0.6479 1.6137 -1.4551
C -0.6999 0.3534 0.1859
H -3.2305 0.8264 3.6757

Structure: COC(=O)/C=C/CC1CC1